## Computed geometry (isolated molecules, Å, at the energy minimum)

28
C9H13N3O3
N -1.491 -0.670 -3.189
N -0.939 1.691 0.924
H -1.334 -1.927 -0.628
H 4.724 -1.047 2.254
C -2.096 -1.588 0.073
C -2.158 -0.079 0.103
H 0.173 3.195 1.606
H -0.495 0.773 -2.286
H -2.623 -1.967 -3.891
O -0.870 0.351 0.571
C 4.298 -0.856 1.270
C 1.481 1.480 1.388
N 2.481 2.204 1.850
H -3.053 -1.991 -0.252
H 3.891 -1.783 0.877
H -3.443 0.205 -1.589
C -2.466 0.549 -1.254
O 3.585 1.373 1.832
C 1.905 0.162 1.056
H 1.314 -0.641 0.664
C -1.428 0.223 -2.279
H -2.902 0.262 0.824
C 3.227 0.164 1.357
H -2.502 1.631 -1.124
H 5.098 -0.517 0.615
C 0.192 2.157 1.306
O -2.706 -1.378 -3.138
H -1.864 -1.973 1.064

Structure: Cc1cc(/C=N\O[C@H](C)C/C=N\O)no1

32
C10H19N3
H 0.566 -0.104 3.373
N -1.779 -0.454 -0.223
H 2.065 -1.012 1.590
C -0.390 1.220 -1.396
C -2.249 -1.039 1.037
H -0.715 1.112 0.730
C 1.777 1.920 -2.614
C 1.112 1.472 -1.353
H -2.540 0.083 -0.619
H -3.234 -1.455 0.825
H 0.526 -1.408 -0.213
H 2.858 1.991 -2.563
C 1.149 2.220 -3.750
H -0.827 -2.598 0.693
H -0.885 -1.744 3.598
H -0.633 0.595 -2.260
H -0.988 2.132 -1.437
C -0.350 -1.755 2.647
C 1.254 -0.280 1.478
N 0.213 -0.423 2.484
H 0.073 2.164 -3.837
C 0.705 -0.370 0.057
C -0.616 0.421 -0.117
H 1.701 2.536 -4.623
H 0.427 -2.530 2.726
H -2.367 -0.284 1.824
H 1.694 0.712 1.596
N 1.689 0.197 -0.889
C -1.341 -2.162 1.548
H 1.318 2.219 -0.576
H -1.959 -2.961 1.963
H 1.747 -0.411 -1.697

Structure: C=C[C@H]1C[C@H]2NCCCNC[C@@H]2N1

32
C10H19N3
H 2.302 0.366 1.846
N -0.394 1.218 1.238
H -0.405 -0.823 1.788
C 0.628 -0.664 -0.094
H 0.389 0.944 3.199
H 1.553 2.802 0.260
C -1.389 -1.228 -1.140
H -1.314 1.531 1.513
H -2.881 -1.575 -3.411
C 1.142 0.441 -1.044
C -2.991 -2.364 -2.678
C -2.321 -2.327 -1.527
H 0.438 -2.075 -1.595
H -2.428 -3.125 -0.801
H -2.328 0.424 -0.078
C -1.787 -0.495 0.149
H 3.268 2.542 0.521
C 2.003 1.416 1.857
N -0.070 -1.752 -0.781
H -2.433 -1.126 0.758
H 1.342 -0.034 -2.009
H 2.620 1.895 2.620
H -1.339 -0.506 -1.967
C -0.468 -0.192 0.891
H 0.368 1.192 -1.206
N 2.360 1.134 -0.658
C 2.301 2.039 0.481
H 1.485 -1.087 0.434
H 0.365 2.592 2.566
C 0.549 1.550 2.296
H -3.664 -3.174 -2.916
H 3.102 0.461 -0.514

Structure: C=C[C@H]1C[C@@H]2NCCCNC[C@@H]2N1

24
C10H13F
H 0.333 -0.370 2.124
H -0.876 -2.954 -0.349
C 0.251 0.278 0.073
F 2.984 3.131 1.280
C 1.619 1.294 1.814
H -1.847 -1.487 -2.047
H -1.579 0.254 -2.054
C -0.161 -2.180 -0.064
H 1.966 1.339 2.836
H -2.484 0.354 0.316
H 2.069 2.910 -1.126
C -2.038 -0.625 0.493
C 1.679 2.184 -0.429
H 0.081 -2.316 0.989
H 0.439 1.210 -1.856
H -0.254 -0.850 -2.450
C -1.124 -0.706 -1.810
C 0.702 0.340 1.397
C 2.093 2.204 0.886
H -1.843 -0.719 1.560
H 0.751 -2.325 -0.643
C 0.757 1.217 -0.825
H -2.764 -1.390 0.214
C -0.756 -0.793 -0.331

Structure: CC(C)(C)c1ccc(F)cc1

18
C5H9FO3
H 3.046 1.508 0.997
C -1.836 -1.482 0.314
H -1.986 -2.449 0.790
H 0.372 -0.285 -2.093
C -0.686 -1.541 -0.681
O -0.178 0.836 -0.444
H 0.643 2.861 0.891
H -1.353 0.113 -1.903
C 1.221 1.963 1.090
H -0.889 -2.287 -1.451
H 0.237 -1.841 -0.186
H -2.767 -1.203 -0.182
H -1.640 -0.749 1.095
F 0.689 1.387 2.236
C -0.456 -0.224 -1.390
O 1.991 0.214 -0.348
O 2.529 2.281 1.262
C 1.064 0.901 0.003

Structure: CCCOC(=O)[C@H](O)F

27
C7H16BNO2
C 0.673 -0.169 2.082
H -0.121 0.961 -2.433
H 0.759 2.915 0.449
N -0.002 -1.108 1.172
C 0.227 0.699 -1.432
H -0.045 0.104 2.859
H 0.722 -1.238 -2.165
H 1.274 1.016 -1.391
H -0.495 2.392 1.549
O -1.835 -1.466 -2.797
C 0.143 -0.839 -1.325
H 1.745 1.639 2.206
H -0.140 -1.961 1.697
C -0.596 1.490 -0.400
C 0.753 -1.445 -0.054
B -1.362 -1.301 -1.526
H -1.417 0.875 -0.035
C 1.212 1.091 1.425
H 1.804 -1.156 0.047
H -1.061 2.343 -0.897
H 0.745 -2.531 -0.163
H -1.711 -1.294 0.341
H 1.518 -0.661 2.579
H 1.972 0.821 0.692
C 0.202 2.037 0.786
H -2.765 -1.703 -2.790
O -2.199 -1.513 -0.474

Structure: OB(O)[C@H]1CCCCCNC1